**Calculated enthalpies of isomers (isolated molecules, 298.15 K)**

C14H18N6O3S (±0.04 eV):

isomer                                                 ΔH relative to the lowest isomer listed (eV)
O=C(N[C@H]1CC[C@@H](NS(=O)(=O)c2c[nH]cn2)CC1)c1cccnn1  1.047
N[C@@H]1CCNC[C@@]1(C(=O)Nc1cc2cccnc2cn1)S(N)(=O)=O     0.000

C12H9FN4OS (±0.013 eV):

isomer                                         ΔH relative to the lowest isomer listed (eV)
O=C(c1nc2cnncc2nc1F)[C@H]1C[C@@H]2S[C@@H]2C1   0.019
O=C(c1nc2cnncc2nc1F)[C@@H]1C[C@@H]2S[C@@H]2C1  0.000

C11H15N3O5S (±0.013 eV):

isomer                                            ΔH relative to the lowest isomer listed (eV)
C=Cc1cc(NC(=O)N[C@@H]2C[C@@H](S(C)(=O)=O)CO2)no1  0.071
C=Cc1cc(NC(=O)N[C@@H]2C[C@H](S(C)(=O)=O)CO2)no1   0.000

C7H18N4O (±0.02 eV):

isomer                       ΔH relative to the lowest isomer listed (eV)
CN(CO)[C@@H]1CC[C@H](NN)NC1  1.461
CCO[C@@H]1CNCC[C@@]1(N)NN    1.145
CN(C)CNC(=O)[C@@H](N)N(C)C   0.204
CN(C)CNC(=O)NCN(C)C          0.000